**Computed bond dissociation enthalpy by substituent (isolated molecules, 298.15 K, ±1.9 kJ/mol)**

{"substituent": "isopropyl", "molecule": "CC(C)C1CCCC1", "product": "CC(C)C1C[CH]CC1 + [H]", "bond_dissociation_enthalpy_kj_per_mol": 401.3}
{"substituent": "dihydroxyboryl", "molecule": "OB(O)C1CCCC1", "product": "OB(O)C1C[CH]CC1 + [H]", "bond_dissociation_enthalpy_kj_per_mol": 401.5}
{"substituent": "H", "molecule": "C1CCCC1", "product": "[CH]1CCCC1 + [H]", "bond_dissociation_enthalpy_kj_per_mol": 402.0}
{"substituent": "4-fluorophenyl", "molecule": "Fc1ccc(C2CCCC2)cc1", "product": "Fc1ccc(C2C[CH]CC2)cc1 + [H]", "bond_dissociation_enthalpy_kj_per_mol": 402.0}
{"substituent": "methoxy", "molecule": "COC1CCCC1", "product": "COC1C[CH]CC1 + [H]", "bond_dissociation_enthalpy_kj_per_mol": 402.0}
{"substituent": "4-chlorophenyl", "molecule": "Clc1ccc(C2CCCC2)cc1", "product": "Clc1ccc(C2C[CH]CC2)cc1 + [H]", "bond_dissociation_enthalpy_kj_per_mol": 402.1}
{"substituent": "aminomethyl", "molecule": "NCC1CCCC1", "product": "NCC1C[CH]CC1 + [H]", "bond_dissociation_enthalpy_kj_per_mol": 402.1}
{"substituent": "4-methylphenyl", "molecule": "Cc1ccc(C2CCCC2)cc1", "product": "Cc1ccc(C2C[CH]CC2)cc1 + [H]", "bond_dissociation_enthalpy_kj_per_mol": 402.3}
{"substituent": "hydroxymethyl", "molecule": "OCC1CCCC1", "product": "OCC1C[CH]CC1 + [H]", "bond_dissociation_enthalpy_kj_per_mol": 402.4}
{"substituent": "4-cyanophenyl", "molecule": "N#Cc1ccc(C2CCCC2)cc1", "product": "N#Cc1ccc(C2C[CH]CC2)cc1 + [H]", "bond_dissociation_enthalpy_kj_per_mol": 402.8}
{"substituent": "silyl", "molecule": "[SiH3]C1CCCC1", "product": "[SiH3]C1C[CH]CC1 + [H]", "bond_dissociation_enthalpy_kj_per_mol": 402.9}
{"substituent": "nitro", "molecule": "O=[N+]([O-])C1CCCC1", "product": "O=[N+]([O-])C1C[CH]CC1 + [H]", "bond_dissociation_enthalpy_kj_per_mol": 407.8}